Bond dissociation enthalpy by substituent, calculated (isolated molecules, 298.15 K, from a machine-learned potential, ±0.5 kcal/mol)

| substituent | molecule | product | bond dissociation enthalpy (kcal/mol) |
| --- | --- | --- | --- |
| H | CC(O)C1CC1 | CC([O])C1CC1 + [H] | 106.5 |
| acetyl | CC(=O)CC(O)C1CC1 | CC(=O)CC([O])C1CC1 + [H] | 107.4 |
| 2-oxopropyl | CC(=O)CCC(O)C1CC1 | CC(=O)CCC([O])C1CC1 + [H] | 105.5 |
| dimethylamino | CN(C)CC(O)C1CC1 | CN(C)CC([O])C1CC1 + [H] | 104.4 |
| phenyl | OC(Cc1ccccc1)C1CC1 | [O]C(Cc1ccccc1)C1CC1 + [H] | 106.4 |

| substituent | molecule | product | bond dissociation enthalpy (kcal/mol) |
| --- | --- | --- | --- |
| 4-chlorophenyl | COCNC(=O)Nc1ccc(Cl)cc1 | COC[N]C(=O)Nc1ccc(Cl)cc1 + [H] | 103.8 |
| hydroxymethyl | COCNC(=O)NCO | COC[N]C(=O)NCO + [H] | 105.6 |
| benzyl | COCNC(=O)NCc1ccccc1 | COC[N]C(=O)NCc1ccccc1 + [H] | 104.0 |
| 2-hydroxyethyl | COCNC(=O)NCCO | COC[N]C(=O)NCCO + [H] | 103.2 |
| silyl | COCNC(=O)N[SiH3] | COC[N]C(=O)N[SiH3] + [H] | 105.9 |

| substituent | molecule | product | bond dissociation enthalpy (kcal/mol) |
| --- | --- | --- | --- |
| hydroxymethyl | CNC(=O)NCCO | C[NH] + O=[C]NCCO | 94.6 |
| tert-butyl | CNC(=O)NCC(C)(C)C | C[NH] + CC(C)(C)CN[C]=O | 93.0 |
| chloro | CNC(=O)NCCl | C[NH] + O=[C]NCCl | 96.0 |
| acetoxy | CNC(=O)NCOC(C)=O | C[NH] + CC(=O)OCN[C]=O | 95.5 |
| vinyl | C=CCNC(=O)NC | C=CCN[C]=O + C[NH] | 93.7 |